Reaction energies, computed (gas phase, 298.15 K, from a machine-learned potential, ±2 kJ/mol)

reaction                                                                                       reaction enthalpy (kJ/mol)  Gibbs energy of reaction (kJ/mol)  log10 K
CC(O)(C#N)S(C)(=O)=O + C (methane) -> CC#N (acetonitrile) + CC(O)S(C)(=O)=O                    -17                         -23                                4.0
CC(O)(C#N)S(C)(=O)=O -> C=C(C#N)S(C)(=O)=O + O (water)                                         54                          6                                  -1.0
CC(O)(C#N)S(C)(=O)=O + O (water) -> CC(O)(C(N)=O)S(C)(=O)=O                                    -113                        -62                                10.9
CC(O)(C#N)S(C)(=O)=O + ClCl (chlorine) -> CS(=O)(=O)C(O)(C#N)CCl + Cl (hydrogen chloride)      -99                         -95                                16.7
CC(O)(C#N)S(C)(=O)=O + ClCl (chlorine) -> CC(O)(C#N)S(=O)(=O)CCl + Cl (hydrogen chloride)      -85                         -81                                14.2
CC(O)(C#N)[N+](=O)[O-] + O (water) -> CC(O)(C(N)=O)[N+](=O)[O-]                                -114                        -64                                11.2
CC(O)(C#N)[N+](=O)[O-] -> C=C(C#N)[N+](=O)[O-] + O (water)                                     63                          16                                 -2.8
CC(O)(C#N)[N+](=O)[O-] + 3 [H][H] (hydrogen) -> CC(N)(O)C#N + 2 O (water)                      -469                        -455                               79.7
CC(O)(C#N)[N+](=O)[O-] + C (methane) -> CC#N (acetonitrile) + CC(O)[N+](=O)[O-]                -29                         -35                                6.1
CC(O)(C#N)[N+](=O)[O-] + C (methane) -> C#N (hydrogen cyanide) + CC(C)(O)[N+](=O)[O-]          -18                         -19                                3.3
CC(O)(C#N)[N+](=O)[O-] + ClCl (chlorine) -> N#CC(O)(CCl)[N+](=O)[O-] + Cl (hydrogen chloride)  -97                         -95                                16.6